Calculated reaction enthalpies from bond strengths (gas phase, 298.15 K, bond dissociation enthalpies in kcal/mol, ±0.5 kcal/mol):

CSC(C)=NO + N → NO + CSC(C)=N: ΔH 12.2 kcal/mol
  broken: O-N in CSC(C)=NO 60.1, N-H in N 107.2
  formed: O-N in NO 63.6, N-H in CSC(C)=N 91.5

C=CCCCCSC + C → C=CCCCC + CSC: ΔH 3.4 kcal/mol
  broken: C-C in C=CCCCCSC 81.7, C-H in C 104.7
  formed: C-C in C=CCCCC 89.5, C-H in CSC 93.5